## Calculated heats of reaction (isolated molecules, 298.15 K, from a machine-learned potential, ±0.03 eV)

| reaction | heat of reaction (eV) | Gibbs energy of reaction (eV) |
| --- | --- | --- |
| CC(=O)c1ccc(Cl)cc1C(F)(F)F + hydroxylamine (NO) -> CC(=NO)c1ccc(Cl)cc1C(F)(F)F + water (O) | -0.548 | -0.480 |
| O=S(=O)(O)OCCc1ccccc1 + water (O) -> O=S(=O)(O)O + (2-hydroxyethyl)benzene (OCCc1ccccc1) | 0.283 | 0.188 |